Conformers, computed (gas phase, atoms numbered as in the SMILES, hydrogens last, from a machine-learned potential, ±0.1 kcal/mol)

CCC(=O)C(=O)Cc1ccc(F)cc1:

| conformer | shape | energy above the lowest (kcal/mol) |
| --- | --- | --- |
| 1 | C1-C2-C3-O4 1°; C2-C3-C5-O6 15°; C3-C5-C7-C8 76°; C5-C7-C8-C9 79° | 0.00 |
| 2 | C1-C2-C3-O4 0°; C2-C3-C5-O6 -12°; C3-C5-C7-C8 -79°; C5-C7-C8-C9 95° | 0.01 |
| 3 | C1-C2-C3-O4 -110°; C2-C3-C5-O6 28°; C3-C5-C7-C8 72°; C5-C7-C8-C9 -98° | 0.44 |
| 4 | C1-C2-C3-O4 -94°; C2-C3-C5-O6 -6°; C3-C5-C7-C8 -79°; C5-C7-C8-C9 -79° | 1.06 |
| 5 | C1-C2-C3-O4 0°; C2-C3-C5-O6 0°; C3-C5-C7-C8 180°; C5-C7-C8-C9 -89° | 1.28 |

CCCC(=O)C(=O)CBr:

| conformer | shape | energy above the lowest (kcal/mol) |
| --- | --- | --- |
| 1 | C1-C2-C3-C4 65°; C2-C3-C4-O5 -106°; C3-C4-C6-O7 25°; C4-C6-C8-Br9 76° | 0.00 |
| 2 | C1-C2-C3-C4 179°; C2-C3-C4-O5 1°; C3-C4-C6-O7 -23°; C4-C6-C8-Br9 -74° | 0.02 |
| 3 | C1-C2-C3-C4 70°; C2-C3-C4-O5 11°; C3-C4-C6-O7 -23°; C4-C6-C8-Br9 -74° | 0.07 |
| 4 | C1-C2-C3-C4 -72°; C2-C3-C4-O5 -7°; C3-C4-C6-O7 -24°; C4-C6-C8-Br9 -74° | 0.09 |
| 5 | C1-C2-C3-C4 180°; C2-C3-C4-O5 -1°; C3-C4-C6-O7 1°; C4-C6-C8-Br9 178° | 0.94 |

18
CCCC(=O)C(=O)CBr conformer 1, 0.00 kcal/mol
C 1.7906 -1.0367 0.8161
C 1.2720 0.3814 1.0056
C 0.9578 1.0788 -0.3263
C -0.1800 0.3938 -1.0177
O -0.0805 -0.3185 -1.9915
C -1.5857 0.6459 -0.4431
O -1.8269 1.6528 0.1794
C -2.6229 -0.4010 -0.7419
Br -2.2288 -1.8993 0.4322
H 2.0261 -1.4944 1.7753
H 2.6956 -1.0390 0.2085
H 1.0552 -1.6677 0.3172
H 0.3773 0.3769 1.6315
H 2.0136 0.9826 1.5313
H 0.6736 2.1136 -0.1378
H 1.8213 1.0488 -0.9887
H -2.5447 -0.7771 -1.7551
H -3.6135 -0.0410 -0.4949

18
CCCC(=O)C(=O)CBr conformer 2, 0.02 kcal/mol
C 2.0879 -1.6027 1.5339
C 0.6757 -1.3429 1.0316
C 0.5652 0.0036 0.3406
C -0.8079 0.2876 -0.1893
O -1.7610 -0.4485 -0.0726
C -1.0131 1.6435 -0.8825
O -0.2851 2.5764 -0.6402
C -2.1774 1.7344 -1.8299
Br -1.6628 0.7447 -3.4218
H 2.3918 -0.8460 2.2574
H 2.1591 -2.5753 2.0174
H 2.8054 -1.5837 0.7133
H 0.3700 -2.1272 0.3385
H -0.0323 -1.3791 1.8599
H 1.2601 0.0809 -0.5019
H 0.8393 0.8272 1.0053
H -3.0611 1.2454 -1.4370
H -2.3538 2.7615 -2.1227

18
CCCC(=O)C(=O)CBr conformer 3, 0.07 kcal/mol
C 1.9640 -1.4798 0.2799
C 2.0070 -0.1053 -0.3745
C 0.6523 0.3247 -0.9137
C -0.3430 0.6431 0.1646
O -0.0808 0.7588 1.3402
C -1.7833 0.9195 -0.2926
O -2.0105 1.2843 -1.4215
C -2.8560 0.7430 0.7462
Br -3.0621 -1.1746 0.9881
H 1.6377 -2.2375 -0.4333
H 1.2767 -1.4898 1.1240
H 2.9474 -1.7680 0.6468
H 2.3561 0.6362 0.3440
H 2.7198 -0.1122 -1.1994
H 0.7252 1.2185 -1.5394
H 0.2128 -0.4396 -1.5605
H -2.5623 1.1438 1.7091
H -3.8010 1.1349 0.3919

18
CCCC(=O)C(=O)CBr conformer 4, 0.09 kcal/mol
C 0.5292 -2.5847 0.0453
C -0.3919 -1.7756 -0.8577
C 0.0524 -0.3289 -0.9983
C -0.1752 0.4883 0.2395
O -0.7736 0.1116 1.2213
C 0.4271 1.9027 0.2514
O 1.3670 2.1808 -0.4545
C -0.1964 2.8804 1.2091
Br -1.9111 3.3838 0.4446
H 1.5451 -2.5987 -0.3509
H 0.1875 -3.6153 0.1261
H 0.5593 -2.1639 1.0489
H -0.4228 -2.2258 -1.8502
H -1.4082 -1.7984 -0.4634
H 1.1071 -0.2454 -1.2689
H -0.4901 0.1850 -1.7989
H 0.4058 3.7767 1.2865
H -0.4111 2.4274 2.1700

CCCC(=O)C(=O)CC#N:

| conformer | shape | energy above the lowest (kcal/mol) |
| --- | --- | --- |
| 1 | C1-C2-C3-C4 180°; C2-C3-C4-O5 0°; C3-C4-C6-O7 0°; C4-C6-C8-C9 -180° | 0.00 |
| 2 | C1-C2-C3-C4 71°; C2-C3-C4-O5 10°; C3-C4-C6-O7 1°; C4-C6-C8-C9 -179° | 0.13 |
| 3 | C1-C2-C3-C4 -179°; C2-C3-C4-O5 100°; C3-C4-C6-O7 -4°; C4-C6-C8-C9 -179° | 0.46 |
| 4 | C1-C2-C3-C4 -64°; C2-C3-C4-O5 109°; C3-C4-C6-O7 -26°; C4-C6-C8-C9 -66° | 0.50 |
| 5 | C1-C2-C3-C4 71°; C2-C3-C4-O5 9°; C3-C4-C6-O7 -16°; C4-C6-C8-C9 -66° | 0.58 |

19
CCCC(=O)C(=O)CC#N conformer 1, 0.00 kcal/mol
C 3.0937 1.0494 -0.7630
C 1.8771 0.9946 0.1486
C 0.7777 0.1276 -0.4370
C -0.4370 0.0447 0.4361
O -0.5634 0.6010 1.5037
C -1.6004 -0.8171 -0.0787
O -1.5294 -1.3942 -1.1324
C -2.8045 -0.8647 0.8459
C -3.8767 -1.6967 0.3173
N -4.7349 -2.3532 -0.0907
H 3.5079 0.0538 -0.9225
H 2.8346 1.4614 -1.7383
H 3.8766 1.6721 -0.3342
H 1.4884 1.9987 0.3209
H 2.1565 0.6063 1.1282
H 1.1228 -0.8940 -0.6211
H 0.4557 0.4893 -1.4178
H -3.1602 0.1521 1.0134
H -2.4846 -1.2311 1.8215

19
CCCC(=O)C(=O)CC#N conformer 2, 0.13 kcal/mol
C -1.6839 1.2904 1.8794
C -0.8306 2.0035 0.8392
C 0.3699 1.1777 0.4058
C 0.0040 -0.0046 -0.4431
O -1.0929 -0.2162 -0.9090
C 1.1327 -0.9996 -0.7577
O 2.2423 -0.8428 -0.3190
C 0.7215 -2.1575 -1.6513
C 1.8173 -3.0872 -1.8903
N 2.6762 -3.8337 -2.0866
H -2.0851 0.3586 1.4843
H -1.0972 1.0598 2.7692
H -2.5243 1.9101 2.1855
H -1.4358 2.2417 -0.0356
H -0.4689 2.9483 1.2448
H 1.0783 1.7680 -0.1832
H 0.9484 0.8160 1.2591
H -0.1229 -2.6746 -1.1957
H 0.3513 -1.7579 -2.5958

19
CCCC(=O)C(=O)CC#N conformer 3, 0.46 kcal/mol
C 2.3733 1.6659 1.1965
C 0.9826 1.1417 0.8743
C 0.8667 0.7448 -0.6028
C -0.5166 0.2632 -0.9113
O -1.3779 0.9274 -1.4442
C -0.8695 -1.1695 -0.4781
O -0.0446 -1.8936 0.0163
C -2.3119 -1.5676 -0.7383
C -2.6016 -2.9248 -0.2957
N -2.8469 -3.9979 0.0541
H 3.1285 0.9059 0.9987
H 2.6092 2.5406 0.5910
H 2.4494 1.9508 2.2442
H 0.2349 1.9051 1.0966
H 0.7596 0.2755 1.4984
H 1.5822 -0.0497 -0.8161
H 1.0706 1.6023 -1.2420
H -2.5178 -1.4630 -1.8037
H -2.9703 -0.8571 -0.2380

19
CCCC(=O)C(=O)CC#N conformer 4, 0.50 kcal/mol
C 1.3570 -1.6373 0.6216
C 0.2420 -1.0161 1.4511
C -1.1074 -1.0048 0.7177
C -1.0318 -0.1464 -0.5051
O -1.0370 -0.5429 -1.6486
C -0.9471 1.3726 -0.2820
O -1.3846 1.8885 0.7143
C -0.3378 2.1742 -1.4266
C 1.0705 1.8170 -1.5772
N 2.1821 1.5073 -1.6416
H 1.0961 -2.6529 0.3241
H 1.5551 -1.0653 -0.2848
H 2.2834 -1.6793 1.1910
H 0.5063 0.0028 1.7402
H 0.1107 -1.5735 2.3783
H -1.8770 -0.6000 1.3752
H -1.3844 -2.0097 0.4043
H -0.4364 3.2323 -1.2002
H -0.8596 1.9337 -2.3519

CCCC(=O)C(=O)CC(F)(F)F:

| conformer | shape | energy above the lowest (kcal/mol) |
| --- | --- | --- |
| 1 | C1-C2-C3-C4 180°; C2-C3-C4-O5 0°; C3-C4-C6-O7 -1°; C4-C6-C8-C9 180°; C6-C8-C9-F10 61° | 0.00 |
| 2 | C1-C2-C3-C4 71°; C2-C3-C4-O5 8°; C3-C4-C6-O7 0°; C4-C6-C8-C9 180°; C6-C8-C9-F10 -61° | 0.13 |
| 3 | C1-C2-C3-C4 -72°; C2-C3-C4-O5 -9°; C3-C4-C6-O7 -20°; C4-C6-C8-C9 -90°; C6-C8-C9-F10 56° | 0.28 |
| 4 | C1-C2-C3-C4 71°; C2-C3-C4-O5 13°; C3-C4-C6-O7 -18°; C4-C6-C8-C9 -89°; C6-C8-C9-F10 175° | 0.29 |
| 5 | C1-C2-C3-C4 179°; C2-C3-C4-O5 -100°; C3-C4-C6-O7 6°; C4-C6-C8-C9 178°; C6-C8-C9-F10 -179° | 0.47 |

CCCC(=O)C(=O)CC(F)F:

| conformer | shape | energy above the lowest (kcal/mol) |
| --- | --- | --- |
| 1 | C1-C2-C3-C4 -179°; C2-C3-C4-O5 -1°; C3-C4-C6-O7 4°; C4-C6-C8-C9 167°; C6-C8-C9-F10 -71° | 0.00 |
| 2 | C1-C2-C3-C4 -71°; C2-C3-C4-O5 -9°; C3-C4-C6-O7 -5°; C4-C6-C8-C9 -165°; C6-C8-C9-F10 -172° | 0.11 |
| 3 | C1-C2-C3-C4 179°; C2-C3-C4-O5 1°; C3-C4-C6-O7 -11°; C4-C6-C8-C9 -56°; C6-C8-C9-F10 -166° | 0.24 |
| 4 | C1-C2-C3-C4 72°; C2-C3-C4-O5 8°; C3-C4-C6-O7 12°; C4-C6-C8-C9 57°; C6-C8-C9-F10 50° | 0.35 |
| 5 | C1-C2-C3-C4 72°; C2-C3-C4-O5 10°; C3-C4-C6-O7 -7°; C4-C6-C8-C9 -57°; C6-C8-C9-F10 -49° | 0.36 |

CCCC(=O)C(=O)CC(N)=O:

| conformer | shape | energy above the lowest (kcal/mol) |
| --- | --- | --- |
| 1 | C1-C2-C3-C4 179°; C2-C3-C4-O5 -1°; C3-C4-C6-O7 -31°; C4-C6-C8-C9 -62°; C6-C8-C9-N10 172° | 0.00 |
| 2 | C1-C2-C3-C4 -180°; C2-C3-C4-O5 0°; C3-C4-C6-O7 30°; C4-C6-C8-C9 59°; C6-C8-C9-N10 -165° | 0.00 |
| 3 | C1-C2-C3-C4 71°; C2-C3-C4-O5 10°; C3-C4-C6-O7 31°; C4-C6-C8-C9 58°; C6-C8-C9-N10 -165° | 0.02 |
| 4 | C1-C2-C3-C4 71°; C2-C3-C4-O5 11°; C3-C4-C6-O7 -33°; C4-C6-C8-C9 -62°; C6-C8-C9-N10 177° | 0.06 |
| 5 | C1-C2-C3-C4 71°; C2-C3-C4-O5 13°; C3-C4-C6-O7 -28°; C4-C6-C8-C9 -59°; C6-C8-C9-N10 166° | 0.06 |